# Reaction energies (calculated, gas phase, 298.15 K, ±3 kJ/mol)

{"reaction": "Oc1ccnc(-c2ccncc2)n1 + ClCl = Oc1nc(-c2ccncc2)ncc1Cl + Cl", "type": "chlorination of the aromatic ring", "reaction_enthalpy_kj_per_mol": -107.5}
{"reaction": "Oc1ccnc(-c2ccncc2)n1 + O[N+](=O)[O-] = O=[N+]([O-])c1cc(O)nc(-c2ccncc2)n1 + O", "type": "nitration of the aromatic ring with nitric acid", "reaction_enthalpy_kj_per_mol": -109.4}
{"reaction": "Oc1ccnc(S)n1 + O[N+](=O)[O-] = O=[N+]([O-])c1cc(O)nc(S)n1 + O", "type": "nitration of the aromatic ring with nitric acid", "reaction_enthalpy_kj_per_mol": -108.5}
{"reaction": "Oc1ccnc(S)n1 + O[N+](=O)[O-] = O=[N+]([O-])c1cnc(S)nc1O + O", "type": "nitration of the aromatic ring with nitric acid", "reaction_enthalpy_kj_per_mol": -109.9}
{"reaction": "Oc1nccc(-c2ccncc2)n1 + ClCl = Oc1ncc(Cl)c(-c2ccncc2)n1 + Cl", "type": "chlorination of the aromatic ring", "reaction_enthalpy_kj_per_mol": -101.1}
{"reaction": "Oc1nccc(-c2ccncc2)n1 + ClCl = Oc1nc(Cl)cc(-c2ccncc2)n1 + Cl", "type": "chlorination of the aromatic ring", "reaction_enthalpy_kj_per_mol": -126.8}
{"reaction": "Oc1ncccn1 + ClCl = Oc1nccc(Cl)n1 + Cl", "type": "chlorination of the aromatic ring", "reaction_enthalpy_kj_per_mol": -127.8}
{"reaction": "Oc1ncccn1 + O[N+](=O)[O-] = O=[N+]([O-])c1cnc(O)nc1 + O", "type": "nitration of the aromatic ring with nitric acid", "reaction_enthalpy_kj_per_mol": -111.2}
{"reaction": "Sc1nccc(-c2cccs2)n1 + ClCl = Sc1ncc(Cl)c(-c2cccs2)n1 + Cl", "type": "chlorination of the aromatic ring", "reaction_enthalpy_kj_per_mol": -106.1}
{"reaction": "Sc1nccc(-c2cccs2)n1 + O[N+](=O)[O-] = O=[N+]([O-])c1cc(-c2cccs2)nc(S)n1 + O", "type": "nitration of the aromatic ring with nitric acid", "reaction_enthalpy_kj_per_mol": -109.7}
{"reaction": "[SiH3]c1ncccn1 + O[N+](=O)[O-] = O=[N+]([O-])c1cnc([SiH3])nc1 + O", "type": "nitration of the aromatic ring with nitric acid", "reaction_enthalpy_kj_per_mol": -108.8}
{"reaction": "[SiH3]c1ncccn1 + ClCl = [SiH3]c1nccc(Cl)n1 + Cl", "type": "chlorination of the aromatic ring", "reaction_enthalpy_kj_per_mol": -129.1}
{"reaction": "c1cc(C2CCC2)ncn1 + ClCl = Clc1cc(C2CCC2)ncn1 + Cl", "type": "chlorination of the aromatic ring", "reaction_enthalpy_kj_per_mol": -129.6}
{"reaction": "c1cc(C2CCC2)ncn1 + O[N+](=O)[O-] = O=[N+]([O-])c1cc(C2CCC2)ncn1 + O", "type": "nitration of the aromatic ring with nitric acid", "reaction_enthalpy_kj_per_mol": -113.6}
{"reaction": "c1ccc(-c2ccnc(C3CC3)n2)cc1 + O[N+](=O)[O-] = O=[N+]([O-])c1cccc(-c2ccnc(C3CC3)n2)c1 + O", "type": "nitration of the aromatic ring with nitric acid", "reaction_enthalpy_kj_per_mol": -126.7}
{"reaction": "c1ccc(-c2ccnc(C3CC3)n2)cc1 + ClCl = Clc1cccc(-c2ccnc(C3CC3)n2)c1 + Cl", "type": "chlorination of the aromatic ring", "reaction_enthalpy_kj_per_mol": -122.3}